Conformers of N#C[C@H]1NCC[C@@H]2OCC[C@@H]12 (calculated, isolated molecules, atoms numbered as in the SMILES, hydrogens last, from a machine-learned potential, ±0.4 kJ/mol)

conformer: shape | energy above the lowest (kJ/mol)
- 1: C2 on C3 axial; O8 on C7 equatorial; C10 on C11 equatorial | 0.00
- 2: differs in other angles | 28.99
- 3: differs in other angles | 30.72